# Isomers, calculated (gas phase, 298.15 K)

## C9H13N3O2S2 (±1.1 kJ/mol)

isomer	ΔH relative to the lowest isomer listed (kJ/mol)
O/N=C/N(c1ccno1)C1SCCCCS1	0.0
O/N=C\N(c1ccno1)C1SCCCCS1	10.4

## C11H17N5O4S2 (±4 kJ/mol)

isomer	ΔH relative to the lowest isomer listed (kJ/mol)
CC(=O)N[C@@H](C(=O)Nc1c[nH]cn1)S(=O)(=O)N[C@@H]1CCCS1	0.0
C[C@@H]1CNC[C@H](S(=O)(=O)N(C#N)c2[nH]ccc2S(N)(=O)=O)C1	208.6
N[C@@H]1CS[C@@H]2N[C@@H](OCc3cnnc(S(N)(=O)=O)c3)O[C@@H]2C1	271.2

## C8H15NO (±0.8 kJ/mol)

isomer	ΔH relative to the lowest isomer listed (kJ/mol)
CC(C)(C)/C=C/CC(N)=O	0.0
CC(C)(C)/C=C\CC(N)=O	17.0

## C7H8F2O (±0.8 kJ/mol)

isomer	ΔH relative to the lowest isomer listed (kJ/mol)
C#CCC/C(O)=C/C(F)F	0.0
C#CCC/C(O)=C\C(F)F	4.3